## Conformers (computed, isolated molecules, atoms numbered as in the SMILES, hydrogens last, machine-learned potential, ±0.4 kJ/mol)

### CC[C@@H]1C[C@@]2(O)[C@](N)(SC)CC[C@]2(S(N)(=O)=O)N(C)[C@@H]1/C=N/O

conformer: shape | energy above the lowest (kJ/mol)
1: C1-C2-C3-C4 -43°; C4-C5-O6-H32 -84°; C5-C7-N8-H33 178°; C5-C7-S9-C10 173°; C12-C13-S14-N15 30°; C2 on C3 axial; O6 on C5 axial; C7 on C5 equatorial; C12 on C13 equatorial; S14 on C13 axial; C19 on N18 equatorial; C21 on C20 equatorial; hydrogen bond O6-H···N18 2.00 Å; hydrogen bond N15-H···N8 2.20 Å | 0.0
2: C1-C2-C3-C4 -43°; C4-C5-O6-H32 -84°; C5-C7-N8-H33 -54°; C5-C7-S9-C10 72°; C12-C13-S14-N15 28°; C2 on C3 axial; O6 on C5 axial; C7 on C5 equatorial; C12 on C13 equatorial; S14 on C13 axial; C19 on N18 equatorial; C21 on C20 equatorial; hydrogen bond O6-H···N18 2.01 Å; hydrogen bond N15-H···N8 2.15 Å | 1.0
3: C1-C2-C3-C4 -62°; C4-C5-O6-H32 -95°; C5-C7-N8-H33 -57°; C5-C7-S9-C10 -67°; C12-C13-S14-N15 20°; hydrogen bond O6-H···N18 1.97 Å; hydrogen bond N15-H···N8 2.22 Å | 1.9
4: C1-C2-C3-C4 -43°; C4-C5-O6-H32 -84°; C5-C7-N8-H33 158°; C5-C7-S9-C10 -67°; C12-C13-S14-N15 144°; C2 on C3 axial; O6 on C5 axial; C7 on C5 equatorial; C12 on C13 equatorial; S14 on C13 axial; C19 on N18 equatorial; C21 on C20 equatorial; hydrogen bond O6-H···N18 2.03 Å; hydrogen bond N15-H···N8 2.29 Å | 2.8
5: C1-C2-C3-C4 -137°; C4-C5-O6-H32 -82°; C5-C7-N8-H33 -55°; C5-C7-S9-C10 70°; C12-C13-S14-N15 28°; C2 on C3 axial; O6 on C5 axial; C7 on C5 equatorial; C12 on C13 equatorial; S14 on C13 axial; C19 on N18 equatorial; C21 on C20 equatorial; hydrogen bond O6-H···N18 2.02 Å; hydrogen bond N15-H···N8 2.15 Å | 3.4

### CC[C@@H]1C[C@@]2(O)[C@](S(N)(=O)=O)(CC[C@]2(N)SC)N(C)[C@@H]1/C=N/O

1: C1-C2-C3-C4 -72°; C4-C5-O6-H32 -88°; C5-C7-S8-N9 -64°; C7-S8-N9-H33 86°; C13-C14-N15-H39 -41° | 0.0
2: C1-C2-C3-C4 -173°; C4-C5-O6-H32 -151°; C5-C7-S8-N9 66°; C7-S8-N9-H33 -90°; C13-C14-N15-H39 -63° | 1.5
3: C1-C2-C3-C4 -72°; C4-C5-O6-H32 -95°; C5-C7-S8-N9 -60°; C7-S8-N9-H33 89°; C13-C14-N15-H39 -62° | 3.2
4: C1-C2-C3-C4 -176°; C4-C5-O6-H32 51°; C5-C7-S8-N9 -72°; C7-S8-N9-H33 89°; C13-C14-N15-H39 90°; hydrogen bond O6-H···O10 2.13 Å | 19.6
5: C1-C2-C3-C4 -177°; C4-C5-O6-H32 -96°; C5-C7-S8-N9 179°; C7-S8-N9-H33 127°; C13-C14-N15-H39 79° | 20.0

### CCO[C@@H]1CCC[C@@H](CNC(=O)c2nnsn2)C1

1: C1-C2-O3-C4 -175°; C2-O3-C4-C5 -75°; C7-C8-C9-N10 62°; C8-C9-N10-C11 101°; C9-N10-C11-O12 2°; O3 on C4 axial; C9 on C8 equatorial | 0.0
2: C1-C2-O3-C4 -84°; C2-O3-C4-C5 -84°; C7-C8-C9-N10 -173°; C8-C9-N10-C11 -152°; C9-N10-C11-O12 0°; O3 on C4 axial; C9 on C8 equatorial | 7.1
3: C1-C2-O3-C4 177°; C2-O3-C4-C5 -159°; C7-C8-C9-N10 71°; C8-C9-N10-C11 -102°; C9-N10-C11-O12 1°; O3 on C4 equatorial; C9 on C8 axial | 15.3
4: C1-C2-O3-C4 -174°; C2-O3-C4-C5 -65°; C7-C8-C9-N10 -172°; C8-C9-N10-C11 82°; C9-N10-C11-O12 5° | 22.0
5: C1-C2-O3-C4 180°; C2-O3-C4-C5 -159°; C7-C8-C9-N10 -172°; C8-C9-N10-C11 79°; C9-N10-C11-O12 2° | 25.4

### Oc1ccccc1Cl

conformer: shape; energy above the lowest (kJ/mol)
1: H9-O1-C2-C3 -180°; 0.0
2: H9-O1-C2-C3 -1°; 14.1

### C1C[C@@H]2CSO[C@H]2CN1

conformer: shape | energy above the lowest (kJ/mol)
1: C4 on C3 equatorial; O6 on C7 equatorial | 0.0
2: C4 on C3 equatorial; O6 on C7 equatorial | 1.0
3: differs in other angles | 25.7

### CSC/C=N/C[N+](=O)[O-]

1: C1-S2-C3-C4 69°; S2-C3-C4-N5 -110°; C4-N5-C6-N7 -119°; N5-C6-N7-O8 -145° | 0.0
2: C1-S2-C3-C4 72°; S2-C3-C4-N5 -109°; C4-N5-C6-N7 107°; N5-C6-N7-O8 -49° | 4.9